Computed proton affinities (isolated molecules, 298.15 K, ±2 kJ/mol):

C=CCOC=Cc1ccc(Cl)cc1

ion formed	atom	proton affinity (kJ/mol)
C=CC[OH+]C=Cc1ccc(Cl)cc1	O	793

C=CCOC=Cc1ccc(N)cc1

ion formed	atom	proton affinity (kJ/mol)
C=CCOC=Cc1ccc([NH3+])cc1	N	907
C=CC[OH+]C=Cc1ccc(N)cc1	O	838

C=CCOC=Cc1ccccc1

ion formed	atom	proton affinity (kJ/mol)
C=CC[OH+]C=Cc1ccccc1	O	803

C=CCOC=Cc1ccncc1

ion formed	atom	proton affinity (kJ/mol)
C=CCOC=Cc1cc[nH+]cc1	N	984
C=CC[OH+]C=Cc1ccncc1	O	778

C=COC(C#N)C=C

ion formed	atom	proton affinity (kJ/mol)
C=COC(C#[NH+])C=C	N	784
C=C[OH+]C(C#N)C=C	O	735

C=COC(C=C)C(=O)O

ion formed	atom	proton affinity (kJ/mol)
C=COC(C=C)C(O)=[OH+]	O	821
C=C[OH+]C(C=C)C(=O)O	O	803